Distorted molecules, calculated positions (Å) and forces (eV/Å, ±0.009). Atoms in the order of the SMILES, hydrogens last

**CC(C)c1ccc([C@H]2CO2)[nH]1**

Energy above the relaxed shape: 6.129 eV

atom  x (Å)   y (Å)   z (Å)   Fx (eV/Å)  Fy (eV/Å)  Fz (eV/Å)
C1    -0.656  2.202   -1.020  3.445      0.303      -5.891
C2    -1.165  0.793   -1.151  3.884      1.823      -7.550
C3    -1.369  0.505   -2.831  6.509      2.771      4.238
C4    -0.322  -0.169  -0.635  2.074      -3.085     4.520
C5    0.360   -1.260  -1.080  0.127      -1.133     -4.345
C6    0.866   -2.062  -0.080  1.760      -0.684     3.803
C7    0.472   -1.379  1.141   2.528      -3.091     -3.800
C8    0.797   -1.552  2.464   -1.794     12.238     0.367
C9    1.367   -0.425  3.415   4.457      -2.221     1.541
O10   0.106   -0.670  3.466   -4.913     -2.063     -0.238
N11   -0.073  -0.296  0.764   -5.308     6.351      0.729
H12   -1.151  3.019   -1.617  -0.143     -0.877     1.426
H13   0.432   2.235   -1.508  -1.873     -0.176     0.543
H14   -0.353  2.303   -0.083  0.367      1.632      4.428
H15   -2.067  0.992   -0.947  -7.243     -0.492     2.739
H16   -1.721  1.405   -3.082  -2.450     2.749      -1.568
H17   -1.822  -0.346  -2.938  -2.946     -4.392     -1.111
H18   -0.337  0.533   -3.284  -0.882     -0.565     0.493
H19   0.441   -1.549  -2.158  -0.068     0.492      1.120
H20   1.757   -2.784  -0.008  -1.947     0.865      -0.746
H21   1.091   -2.295  2.822   3.505      -11.880    5.141
H22   2.038   -0.536  4.371   -1.278     -0.798     -1.519
H23   1.660   0.436   3.013   0.960      3.577      -2.221
H24   -0.588  0.294   1.527   1.231      -1.347     -2.100

**CC(=O)O[C@H](O)CC(F)F**

Energy above the relaxed shape: 1.299 eV

atom  x (Å)   y (Å)   z (Å)   Fx (eV/Å)  Fy (eV/Å)  Fz (eV/Å)
C1    -1.577  2.880   0.386   0.226      -3.514     0.891
C2    -1.051  1.444   0.744   -2.179     0.206      5.478
O3    -1.270  0.865   1.886   0.838      2.156      -4.008
O4    -0.379  0.891   -0.186  1.803      -1.625     -1.121
C5    0.160   -0.462  0.159   0.639      0.047      0.930
O6    1.196   -0.436  1.170   -3.619     1.159      1.087
C7    0.822   -0.924  -1.109  -3.273     -4.262     0.682
C8    1.347   -2.383  -0.935  -0.256     1.286      3.589
F9    1.915   -2.821  -2.042  0.155      -0.413     -0.594
F10   0.281   -3.185  -0.579  0.330      -0.054     -0.681
H11   -0.730  3.481   0.187   0.395      0.886      -0.194
H12   -2.223  3.119   1.191   -0.077     0.860      0.866
H13   -2.220  2.692   -0.435  -0.292     0.327      -1.269
H14   -0.731  -1.035  0.530   0.996      0.409      -0.599
H15   0.625   -0.193  2.008   1.731      -0.603     -2.052
H16   1.662   -0.422  -1.302  2.811      2.660      -1.079
H17   0.060   -0.994  -1.904  0.615      0.478      0.039
H18   2.052   -2.439  -0.007  -0.844     -0.003     -1.966

**C#CC[C@H]1C[C@@H]1CF**

Energy above the relaxed shape: 0.232 eV

atom  x (Å)   y (Å)   z (Å)   Fx (eV/Å)  Fy (eV/Å)  Fz (eV/Å)
C1    2.845   -0.657  0.961   0.042      0.041      0.028
C2    1.760   -1.123  0.719   -0.523     -0.585     -0.586
C3    0.440   -1.714  0.354   -0.250     3.184      4.666
C4    -0.617  -0.596  0.183   0.268      -0.646     -0.453
C5    -0.607  0.696   0.943   0.212      -0.157     0.031
C6    -0.274  0.684   -0.524  -0.097     0.024      -0.018
C7    -1.262  1.236   -1.492  0.026      0.031      0.012
F8    -1.183  2.625   -1.532  -0.006     0.006      -0.008
H9    3.805   -0.257  1.172   -0.029     0.014      0.038
H10   0.506   -2.308  -0.453  0.227      -2.036     -2.830
H11   0.122   -2.294  1.258   0.212      0.098      -0.882
H12   -1.593  -1.008  -0.037  -0.061     0.059      -0.011
H13   -1.556  1.120   1.236   -0.006     -0.051     0.008
H14   0.213   0.863   1.626   -0.002     0.033      0.001
H15   0.767   0.828   -0.779  -0.001     -0.009     0.010
H16   -1.079  0.879   -2.505  0.000      -0.005     -0.011
H17   -2.280  0.977   -1.197  -0.012     -0.004     0.006

**OC[C@H](Cl)[C@@H]1CO1**

Energy above the relaxed shape: 1.040 eV

atom  x (Å)   y (Å)   z (Å)   Fx (eV/Å)  Fy (eV/Å)  Fz (eV/Å)
O1    -0.077  -0.033  -1.969  -1.051     1.862      0.672
C2    0.554   0.838   -1.019  -0.093     -0.625     -1.276
C3    0.906   0.149   0.257   1.972      -1.088     -0.861
Cl4   1.947   -1.393  -0.160  -0.659     1.264      0.424
C5    -0.135  -0.285  1.156   -3.641     -2.263     1.690
C6    -1.606  -0.451  0.776   4.283      3.085      -7.057
O7    -1.184  0.682   1.385   1.116      1.721      2.004
H8    0.491   -0.761  -2.098  1.036      -1.240     -0.175
H9    1.443   1.284   -1.517  -0.475     -0.096     0.719
H10   -0.160  1.598   -0.715  -0.132     0.259      -0.412
H11   1.530   0.803   0.824   0.947      0.283      0.241
H12   0.121   -0.948  2.051   0.034      1.440      -1.211
H13   -1.820  -0.242  -0.355  0.186      -0.859     2.115
H14   -2.192  -1.070  1.220   -3.525     -3.742     3.127

**C=C[C@H](O)Cc1ccc(C#N)cc1**

Energy above the relaxed shape: 1.681 eV

atom  x (Å)   y (Å)   z (Å)   Fx (eV/Å)  Fy (eV/Å)  Fz (eV/Å)
C1    -1.977  -2.635  -1.380  -1.560     3.513      5.086
C2    -1.071  -1.848  -0.711  1.363      -1.936     -1.362
C3    0.442   -1.772  -1.283  -2.533     1.908      2.764
O4    1.377   -2.256  -0.305  -0.729     -0.368     -0.625
C5    0.769   -0.260  -1.482  1.123      -1.459     -0.634
C6    0.564   0.655   -0.305  -0.718     -1.783     -3.659
C7    -0.518  1.480   -0.310  -2.217     2.888      1.683
C8    -0.780  2.335   0.830   4.443      -3.601     -2.113
C9    0.237   2.296   1.851   -4.716     0.927      -0.655
C10   -0.172  3.041   2.980   0.152      3.663      5.336
N11   -0.375  3.727   3.963   0.590      -2.970     -4.214
C12   1.203   1.370   1.854   3.002      -0.356     -0.220
C13   1.424   0.616   0.686   2.860      -0.392     4.775
H14   -1.807  -3.005  -2.301  0.588      -1.417     -2.813
H15   -3.040  -2.602  -0.944  1.657      -0.509     -0.960
H16   -1.250  -1.404  0.292   0.038      -0.282     -0.939
H17   0.483   -2.321  -2.202  0.168      -0.206     -0.562
H18   1.046   -3.133  -0.074  0.296      0.164      0.124
H19   1.834   -0.349  -1.787  -0.450     0.776      0.100
H20   0.174   0.091   -2.307  -0.077     0.113      -0.502
H21   -1.173  1.564   -1.185  0.195      -0.305     0.438
H22   -1.595  2.933   0.860   -2.164     1.824      0.258
H23   1.959   1.408   2.664   -0.696     -0.397     -0.542
H24   2.291   -0.055  0.782   -0.619     0.204      -0.762

**CC(=O)O[C@H](CBr)Oc1ccccc1**

Energy above the relaxed shape: 0.338 eV

atom  x (Å)   y (Å)   z (Å)   Fx (eV/Å)  Fy (eV/Å)  Fz (eV/Å)
C1    -1.264  2.626   -1.877  2.728      -2.514     -0.221
C2    -0.318  2.184   -0.726  -1.179     0.444      -1.438
O3    -0.315  2.639   0.383   0.179      -0.095     0.021
O4    0.473   1.183   -1.185  0.659      0.080      0.856
C5    1.452   0.671   -0.253  -1.372     0.395      1.394
C6    2.825   0.953   -0.741  0.919      -0.982     -1.078
Br7   3.207   2.839   -0.816  -0.090     -0.070     -0.014
O8    1.299   -0.708  -0.203  1.315      0.024      -0.843
C9    0.260   -1.271  0.431   -2.059     0.135      1.465
C10   -0.682  -0.547  1.216   0.439      -0.901     -0.685
C11   -1.739  -1.233  1.824   0.392      -0.252     -0.408
C12   -1.884  -2.606  1.668   -0.300     -1.021     0.605
C13   -0.934  -3.330  0.927   -0.288     0.429      0.166
C14   0.112   -2.655  0.314   0.974      -0.269     -0.801
H15   -0.635  2.874   -2.749  -0.351     -0.027     0.399
H16   -1.872  1.762   -2.150  -0.060     0.155      0.042
H17   -1.817  3.419   -1.561  -1.574     2.099      0.756
H18   1.285   1.119   0.763   0.018      -0.210     -1.007
H19   2.930   0.513   -1.763  0.031      0.544      0.781
H20   3.568   0.484   -0.080  -0.343     0.265      -0.212
H21   -0.622  0.517   1.305   0.048      0.335      0.127
H22   -2.458  -0.696  2.411   -0.138     0.244      0.138
H23   -2.699  -3.150  2.204   0.769      0.611      -0.667
H24   -0.999  -4.408  0.813   -0.092     0.206      0.067
H25   0.859   -3.194  -0.306  -0.625     0.377      0.555